**Enthalpies of homolysis, calculated (isolated molecules, 298.15 K, some bonds left out, ±0.5 kcal/mol)**

O=C(O)C(Cl)NC(F)F

bond: radicals formed; enthalpy of homolysis (kcal/mol)
C-O: O=[C]C(Cl)NC(F)F + hydroxyl radical ([OH]); 110.9
C-C: O=[C]O + FC(F)N[CH]Cl; 85.1
C-Cl: O=C(O)[CH]NC(F)F + chlorine atom ([Cl]); 65.7
C-N: O=C(O)[CH]Cl + [NH]C(F)F; 82.7
C-N: [NH]C(Cl)C(=O)O + F[CH]F; 98.0
C-F: O=C(O)C(Cl)N[CH]F + fluorine atom ([F]); 119.2
O-H: [O]C(=O)C(Cl)NC(F)F + hydrogen atom ([H]); 113.2
C-H: O=C(O)[C](Cl)NC(F)F + hydrogen atom ([H]); 85.3
N-H: O=C(O)C(Cl)[N]C(F)F + hydrogen atom ([H]); 107.7
C-H: O=C(O)C(Cl)N[C](F)F + hydrogen atom ([H]); 100.4

O=C(O)C(F)Nc1ccc(Cl)cc1

C-O: O=[C]C(F)Nc1ccc(Cl)cc1 + hydroxyl radical ([OH]); 110.3
C-C: O=[C]O + F[CH]Nc1ccc(Cl)cc1; 87.9
C-F: O=C(O)[CH]Nc1ccc(Cl)cc1 + fluorine atom ([F]); 93.4
C-N: O=C(O)[CH]F + [NH]c1ccc(Cl)cc1; 72.7
C-N: [NH]C(F)C(=O)O + Clc1cc[c]cc1; 104.8
C-Cl: O=C(O)C(F)Nc1cc[c]cc1 + chlorine atom ([Cl]); 97.5
C-H: O=C(O)[C](F)Nc1ccc(Cl)cc1 + hydrogen atom ([H]); 89.4
N-H: O=C(O)C(F)[N]c1ccc(Cl)cc1 + hydrogen atom ([H]); 93.2
C-H: O=C(O)C(F)Nc1[c]cc(Cl)cc1 + hydrogen atom ([H]); 113.9
C-H: O=C(O)C(F)Nc1c[c]c(Cl)cc1 + hydrogen atom ([H]); 114.5

O=C(O)C(F)Nc1ccccc1

C-O: O=[C]C(F)Nc1ccccc1 + hydroxyl radical ([OH]); 110.1
C-C: O=[C]O + F[CH]Nc1ccccc1; 87.9
C-F: O=C(O)[CH]Nc1ccccc1 + fluorine atom ([F]); 93.2
C-N: O=C(O)[CH]F + [NH]c1ccccc1; 73.3
C-N: [NH]C(F)C(=O)O + phenyl radical ([c]1ccccc1); 104.5
C-H: O=C(O)[C](F)Nc1ccccc1 + hydrogen atom ([H]); 87.4
N-H: O=C(O)C(F)[N]c1ccccc1 + hydrogen atom ([H]); 93.6
C-H: O=C(O)C(F)Nc1[c]cccc1 + hydrogen atom ([H]); 113.6
C-H: O=C(O)C(F)Nc1c[c]ccc1 + hydrogen atom ([H]); 112.7
C-H: O=C(O)C(F)Nc1cc[c]cc1 + hydrogen atom ([H]); 113.7

O=C(O)C(NBr)C(F)F

C-O: O=[C]C(NBr)C(F)F + hydroxyl radical ([OH]); 109.2
C-N: O=C(O)[CH]C(F)F + [NH]Br; 70.5
Br-N: [NH]C(C(=O)O)C(F)F + bromine atom ([Br]); 47.9
C-F: O=C(O)C([CH]F)NBr + fluorine atom ([F]); 118.6
O-H: [O]C(=O)C(NBr)C(F)F + hydrogen atom ([H]); 110.9
N-H: O=C(O)C([N]Br)C(F)F + hydrogen atom ([H]); 92.2
C-H: O=C(O)C(NBr)[C](F)F + hydrogen atom ([H]); 101.8